## Conformers (calculated, isolated molecules, atoms numbered as in the SMILES, hydrogens last, machine-learned potential, ±0.4 kJ/mol)

### O=C(Nc1ccccc1)N[C@H]1CC[C@@H]2CCC[C@@H]2S1

conformer: shape | relative energy (kJ/mol)
1: O1-C2-N3-C4 -3°; C2-N3-C4-C5 13°; O1-C2-N10-C11 -10°; C2-N10-C11-C12 78°; N10 on C11 axial; C15 on C14 axial; C17 on C18 equatorial | 0.0
2: O1-C2-N3-C4 0°; C2-N3-C4-C5 14°; O1-C2-N10-C11 -168°; C2-N10-C11-C12 159°; N10 on C11 equatorial; C15 on C14 equatorial; C17 on C18 axial | 0.6
3: O1-C2-N3-C4 173°; C2-N3-C4-C5 134°; O1-C2-N10-C11 -18°; C2-N10-C11-C12 133°; N10 on C11 equatorial; C15 on C14 equatorial; C17 on C18 axial | 2.7
4: O1-C2-N3-C4 -5°; C2-N3-C4-C5 -157°; O1-C2-N10-C11 -15°; C2-N10-C11-C12 155°; N10 on C11 axial; C15 on C14 axial; C17 on C18 equatorial | 3.8
5: O1-C2-N3-C4 1°; C2-N3-C4-C5 -17°; O1-C2-N10-C11 8°; C2-N10-C11-C12 81°; N10 on C11 equatorial; C15 on C14 equatorial; C17 on C18 axial | 4.1

### C#CNC(=S)NC=O

1: C2-N3-C4-S5 0°; N3-C4-N6-C7 0°; C4-N6-C7-O8 0°; hydrogen bond N3-H···O8 1.84 Å | 0.0
2: C2-N3-C4-S5 180°; N3-C4-N6-C7 -180°; C4-N6-C7-O8 180° | 5.3
3: C2-N3-C4-S5 0°; N3-C4-N6-C7 -179°; C4-N6-C7-O8 180° | 26.4
4: C2-N3-C4-S5 4°; N3-C4-N6-C7 27°; C4-N6-C7-O8 174° | 32.3

### FC(F)[C@H]1C=C1C1CC1

1: F1-C2-C4-C5 95°; C5-C6-C7-C8 148° | 0.0
2: F1-C2-C4-C5 -149°; C5-C6-C7-C8 143° | 2.6
3: F1-C2-C4-C5 -31°; C5-C6-C7-C8 0° | 11.4

### C=Cc1c([Si](C)(C)CP(C)C)nsc1C

1: C1-C2-C3-C4 -149°; C3-C4-Si5-C6 174°; C4-Si5-C8-P9 69°; Si5-C8-P9-C10 -73° | 0.0
2: C1-C2-C3-C4 -145°; C3-C4-Si5-C6 151°; C4-Si5-C8-P9 55°; Si5-C8-P9-C10 173° | 0.2
3: C1-C2-C3-C4 -152°; C3-C4-Si5-C6 173°; C4-Si5-C8-P9 170°; Si5-C8-P9-C10 172° | 4.6
4: C1-C2-C3-C4 -149°; C3-C4-Si5-C6 54°; C4-Si5-C8-P9 -173°; Si5-C8-P9-C10 -171° | 4.8
5: C1-C2-C3-C4 -145°; C3-C4-Si5-C6 -72°; C4-Si5-C8-P9 53°; Si5-C8-P9-C10 -173° | 5.6

### C=C(NC(=O)c1nnc(S(C)(=O)=O)o1)c1ncns1

1: C1-C2-N3-C4 0°; C2-N3-C4-O5 0°; N3-C4-C6-N7 0°; N8-C9-S10-C11 1°; C1-C2-C15-N16 180° | 0.0
2: C1-C2-N3-C4 -1°; C2-N3-C4-O5 0°; N3-C4-C6-N7 -5°; N8-C9-S10-C11 -115°; C1-C2-C15-N16 -179° | 6.3
3: C1-C2-N3-C4 0°; C2-N3-C4-O5 0°; N3-C4-C6-N7 -180°; N8-C9-S10-C11 0°; C1-C2-C15-N16 180° | 10.5

### O=CC[C@H](Cc1ccco1)C1CC1

1: O1-C2-C3-C4 1°; C2-C3-C4-C5 60°; C3-C4-C5-C6 51°; C4-C5-C6-C7 -115°; C3-C4-C11-C12 -150° | 0.0
2: O1-C2-C3-C4 -9°; C2-C3-C4-C5 -66°; C3-C4-C5-C6 -59°; C4-C5-C6-C7 -94°; C3-C4-C11-C12 -154° | 0.1
3: O1-C2-C3-C4 114°; C2-C3-C4-C5 -63°; C3-C4-C5-C6 -61°; C4-C5-C6-C7 92°; C3-C4-C11-C12 -154° | 4.0
4: O1-C2-C3-C4 -92°; C2-C3-C4-C5 67°; C3-C4-C5-C6 63°; C4-C5-C6-C7 -105°; C3-C4-C11-C12 -149° | 5.6
5: O1-C2-C3-C4 -127°; C2-C3-C4-C5 -170°; C3-C4-C5-C6 -60°; C4-C5-C6-C7 -93°; C3-C4-C11-C12 -157° | 5.9